**Computed geometry (isolated molecules, Å, at the energy minimum)**

18
C6H5BrN6
N -0.765 -0.159 -1.594
C -2.207 1.528 -1.582
H 0.317 -1.360 -0.286
H -2.762 2.432 -1.424
C 1.690 -1.984 1.366
C 2.300 -1.145 2.325
N -0.330 1.741 -0.061
N 1.940 0.109 2.151
C -1.053 1.040 -1.006
H 2.981 -1.414 3.114
N -1.676 -0.435 -2.481
C 0.923 -1.172 0.580
N 1.091 0.092 1.078
N -2.552 0.578 -2.469
H 0.996 2.081 1.421
Br 1.898 -3.827 1.194
H -3.338 0.549 -3.093
C 0.547 1.346 0.765

Structure: Brc1cnn(/C=N\c2c[nH]nn2)c1